Vibrations (calculated, gas phase, harmonic)

C=CO[C@H](/C=C/S)CO, C6H10O2S

Harmonic vibrations (cm^-1): 55, 78, 107, 134, 148, 214, 232, 259, 278, 313, 405, 422, 481, 555, 620, 708, 790, 804, 838, 848, 958, 966, 989, 992, 1050, 1092, 1124, 1139, 1223, 1233, 1262, 1314, 1324, 1358, 1373, 1392, 1435, 1448, 1505, 1672, 1683, 2705, 3015, 3043, 3119, 3155, 3163, 3185, 3206, 3282, 3821
Zero-point energy: 4.123 eV
Entropy at 298.15 K (vibrations below 60 cm^-1 counted as 60): 429.1 J/(mol K)
Rotational constants (GHz): 1.849, 0.730, 0.557

Cc1c(CN)cc2ncnc(N)c2c1SB(O)O, C10H13BN4O2S

Harmonic vibrations (cm^-1): 12, 28, 55, 63, 74, 102, 118, 167, 189, 239, 249, 257, 274, 290, 303, 314, 354, 382, 396, 416, 432, 469, 481, 487, 518, 542, 572, 598, 601, 614, 620, 638, 667, 696, 738, 801, 826, 845, 894, 904, 929, 949, 999, 1007, 1028, 1032, 1044, 1049, 1083, 1107, 1153, 1165, 1230, 1237, 1285, 1306, 1345, 1368, 1374, 1393, 1397, 1418, 1431, 1444, 1477, 1483, 1500, 1517, 1519, 1576, 1604, 1636, 1655, 1670, 3048, 3064, 3107, 3109, 3157, 3180, 3188, 3499, 3576, 3581, 3723, 3822, 3855
Zero-point energy: 6.543 eV
Entropy at 298.15 K (vibrations below 60 cm^-1 counted as 60): 560.8 J/(mol K)
Rotational constants (GHz): 0.431, 0.383, 0.230

O=C(CS)N[C@H](O)Cc1nnncc1C(=O)N[C@H]1CCCCO1, C13H19N5O4S

Harmonic vibrations (cm^-1): 20, 25, 31, 38, 45, 61, 76, 85, 106, 119, 124, 144, 184, 190, 230, 249, 261, 264, 280, 299, 342, 349, 395, 417, 437, 441, 462, 464, 498, 516, 534, 557, 568, 622, 626, 648, 672, 715, 719, 743, 774, 783, 818, 824, 832, 850, 863, 883, 903, 912, 926, 956, 964, 977, 989, 1003, 1006, 1018, 1065, 1072, 1090, 1112, 1124, 1128, 1146, 1179, 1194, 1208, 1220, 1231, 1242, 1250, 1258, 1276, 1280, 1293, 1305, 1317, 1337, 1363, 1374, 1378, 1388, 1393, 1400, 1405, 1416, 1418, 1440, 1452, 1481, 1486, 1489, 1500, 1512, 1561, 1582, 1592, 1612, 1705, 1746, 2703, 2991, 3028, 3032, 3041, 3043, 3057, 3077, 3080, 3089, 3094, 3099, 3115, 3135, 3140, 3203, 3487, 3516, 3680
Zero-point energy: 9.142 eV
Entropy at 298.15 K (vibrations below 60 cm^-1 counted as 60): 653.9 J/(mol K)
Rotational constants (GHz): 0.370, 0.139, 0.109